Heats of reaction, calculated (gas phase, 298.15 K, ±3 kJ/mol)

reaction: heat of reaction (kJ/mol)
CC(C)(C)COC(=O)CC#N + C ⇌ CC + CC(C)COC(=O)CC#N: 23
CC(C)(C)COC(=O)CC#N + O ⇌ CC(C)(C)CO + N#CCC(=O)O: 26
CN(C)C1NC1C1CCC1 + [H][H] ⇌ CCC(C)C1NC1N(C)C: -148
CN(C)C1NC1C1CCC1 + ClCl ⇌ CN(C)C1NC1C1(Cl)CCC1 + Cl: -142
CSC1Cc2ccccc2CCC1(Br)CC(O)(CO)P(C)C ⇌ CSC1Cc2ccccc2CCC1(Br)CC(=CO)P(C)C + O: -3
CSC1Cc2ccccc2CCC1(Br)CC(O)(CO)P(C)C ⇌ CSC1Cc2ccccc2CCC1(Br)C=C(CO)P(C)C + O: 44